**Effects of one substituent, calculated (gas phase, 298.15 K, ±0.02 eV)**

Bond dissociation enthalpy

substituent: molecule | product | bond dissociation enthalpy (eV)
ethyl: CCc1cccc(SC)n1 | CCc1c[c]cc(SC)n1 + [H] | 4.853
acetyl: CSc1cccc(C(C)=O)n1 | CSc1c[c]cc(C(C)=O)n1 + [H] | 4.865
hydroxymethyl: CSc1cccc(CO)n1 | CSc1c[c]cc(CO)n1 + [H] | 4.871
acetamido: CSc1cccc(NC(C)=O)n1 | CSc1c[c]cc(NC(C)=O)n1 + [H] | 4.872
bromo: CSc1cccc(Br)n1 | CSc1c[c]cc(Br)n1 + [H] | 4.874
chloro: CSc1cccc(Cl)n1 | CSc1c[c]cc(Cl)n1 + [H] | 4.880
methylsulfonyl: CSc1cccc(S(C)(=O)=O)n1 | CSc1c[c]cc(S(C)(=O)=O)n1 + [H] | 4.883
acetoxy: CSc1cccc(OC(C)=O)n1 | CSc1c[c]cc(OC(C)=O)n1 + [H] | 4.885

Deprotonation enthalpy

substituent: molecule | product | deprotonation enthalpy (eV)
nitro: O=[N+]([O-])C1CCC1 (nitrocyclobutane) | O=[N+]([O-])[C-]1CCC1 | 15.546
formyl: O=CC1CCC1 (formylcyclobutane) | O=C[C-]1CCC1 | 15.957
acetyl: CC(=O)C1CCC1 (acetylcyclobutane) | CC(=O)[C-]1CCC1 | 16.063
methylsulfonyl: CS(=O)(=O)C1CCC1 (methylsulfonylcyclobutane) | CS(=O)(=O)[C-]1CCC1 | 16.120
carboxy: O=C(O)C1CCC1 (carboxycyclobutane) | O=C(O)[C-]1CCC1 | 16.149
methoxycarbonyl: COC(=O)C1CCC1 (methoxycarbonylcyclobutane) | COC(=O)[C-]1CCC1 | 16.271
carbamoyl: NC(=O)C1CCC1 (carbamoylcyclobutane) | NC(=O)[C-]1CCC1 | 16.391
methylsulfinyl: CS(=O)C1CCC1 (methylsulfinylcyclobutane) | CS(=O)[C-]1CCC1 | 16.474

Proton affinity

substituent: molecule | product | proton affinity (eV)
cyano: N#CC(N)Cc1ccc(Cl)cc1 | N#CC([NH3+])Cc1ccc(Cl)cc1 | 8.896
chloro: NC(Cl)Cc1ccc(Cl)cc1 | [NH3+]C(Cl)Cc1ccc(Cl)cc1 | 9.053
H: NCCc1ccc(Cl)cc1 | [NH3+]CCc1ccc(Cl)cc1 | 9.552
methoxycarbonyl: COC(=O)C(N)Cc1ccc(Cl)cc1 | COC(=O)C([NH3+])Cc1ccc(Cl)cc1 | 9.629
acetyl: CC(=O)C(N)Cc1ccc(Cl)cc1 | CC(=O)C([NH3+])Cc1ccc(Cl)cc1 | 9.663
dimethylamino: CN(C)C(N)Cc1ccc(Cl)cc1 | CN(C)C([NH3+])Cc1ccc(Cl)cc1 | 9.730